Conformers (computed, gas phase, atoms numbered as in the SMILES, hydrogens last, ±0.1 kcal/mol)

CN[C@@H]1CCSC[C@H]1C

conformer,shape,relative energy (kcal/mol)
1,C1-N2-C3-C4 -70°; N2 on C3 equatorial; C9 on C8 equatorial,0.00
2,C1-N2-C3-C4 -163°; N2 on C3 axial; C9 on C8 axial,0.24
3,C1-N2-C3-C4 -64°; N2 on C3 axial; C9 on C8 axial,1.40
4,C1-N2-C3-C4 -69°,3.63
5,C1-N2-C3-C4 -173°,4.70

CN[C@@H]1CCSc2ccc(OCc3nc[nH]n3)cc21

conformer,shape,relative energy (kcal/mol)
1,C1-N2-C3-C4 -80°; C9-C10-O11-C12 -170°; C10-O11-C12-C13 67°; O11-C12-C13-N14 -112°,0.00
2,C1-N2-C3-C4 -169°; C9-C10-O11-C12 -178°; C10-O11-C12-C13 68°; O11-C12-C13-N14 -130°,0.32
3,C1-N2-C3-C4 -167°; C9-C10-O11-C12 179°; C10-O11-C12-C13 -71°; O11-C12-C13-N14 125°,1.01
4,C1-N2-C3-C4 -169°; C9-C10-O11-C12 3°; C10-O11-C12-C13 71°; O11-C12-C13-N14 55°,1.05
5,C1-N2-C3-C4 -78°; C9-C10-O11-C12 -1°; C10-O11-C12-C13 -179°; O11-C12-C13-N14 77°,1.10

CN[C@@H]1CCc2c(Nc3cc(SC)cc(C)c3CN)ccc(N)c21

conformer,shape,relative energy (kcal/mol)
1,C1-N2-C3-C4 -83°; C6-C7-N8-C9 -68°; C7-N8-C9-C10 1°; C10-C11-S12-C13 0°; C15-C17-C18-N19 -118°; hydrogen bond N8-H···N19 2.11 Å,0.00
2,C1-N2-C3-C4 -65°; C6-C7-N8-C9 74°; C7-N8-C9-C10 14°; C10-C11-S12-C13 -179°; C15-C17-C18-N19 -118°; hydrogen bond N8-H···N19 2.10 Å; hydrogen bond N23-H···N2 2.16 Å,0.05
3,C1-N2-C3-C4 57°; C6-C7-N8-C9 93°; C7-N8-C9-C10 15°; C10-C11-S12-C13 4°; C15-C17-C18-N19 106°; hydrogen bond N23-H···N2 2.14 Å,3.44
4,C1-N2-C3-C4 -88°; C6-C7-N8-C9 69°; C7-N8-C9-C10 -4°; C10-C11-S12-C13 -113°; C15-C17-C18-N19 117°; hydrogen bond N8-H···N19 2.09 Å,3.82
5,C1-N2-C3-C4 -60°; C6-C7-N8-C9 73°; C7-N8-C9-C10 -4°; C10-C11-S12-C13 104°; C15-C17-C18-N19 87°; hydrogen bond N23-H···N2 2.19 Å,5.34

CN[C@@H]1CCc2cc(NC[C@@H]3COC[C@H]3C(F)F)ccc21

conformer,shape,relative energy (kcal/mol)
1,C1-N2-C3-C4 -84°; C7-C8-N9-C10 -170°; C8-N9-C10-C11 -87°; N9-C10-C11-C12 -64°; C14-C15-C16-F17 -68°,0.00
2,C1-N2-C3-C4 54°; C7-C8-N9-C10 18°; C8-N9-C10-C11 175°; N9-C10-C11-C12 173°; C14-C15-C16-F17 62°,0.58
3,C1-N2-C3-C4 -157°; C7-C8-N9-C10 -18°; C8-N9-C10-C11 -175°; N9-C10-C11-C12 59°; C14-C15-C16-F17 -178°; hydrogen bond N9-H···O13 2.18 Å,0.75
4,C1-N2-C3-C4 -83°; C7-C8-N9-C10 27°; C8-N9-C10-C11 61°; N9-C10-C11-C12 -167°; C14-C15-C16-F17 -50°,1.16
5,C1-N2-C3-C4 -179°; C7-C8-N9-C10 -169°; C8-N9-C10-C11 -87°; N9-C10-C11-C12 -68°; C14-C15-C16-F17 176°,1.85